# Bonds broken and formed, calculated (isolated molecules, 298.15 K, bond dissociation enthalpies in kcal/mol, ±0.6 kcal/mol)

FCc1ccncn1 + CCl -> Cc1nccc(CF)n1 + Cl; broken C-H in FCc1ccncn1 109.0, C-Cl in CCl 83.6; formed C-C in Cc1nccc(CF)n1 102.9, H-Cl in Cl 103.0; ΔH 192.6 - 205.9 = -13.3 kcal/mol

Fc1ccc(-c2nccc(-c3cccs3)n2)cc1 + ClCl -> Fc1ccc(-c2nccc(-c3ccc(Cl)s3)n2)cc1 + Cl; broken C-H in Fc1ccc(-c2nccc(-c3cccs3)n2)cc1 117.5, Cl-Cl in ClCl 57.8; formed C-Cl in Fc1ccc(-c2nccc(-c3ccc(Cl)s3)n2)cc1 97.8, H-Cl in Cl 103.0; ΔH 175.3 - 200.8 = -25.5 kcal/mol

Fc1ccnc(Cc2ccccc2)n1 + ClCl -> Fc1ccnc(CCl)n1 + Clc1ccccc1; broken C-C in Fc1ccnc(Cc2ccccc2)n1 93.2, Cl-Cl in ClCl 57.8; formed C-Cl in Fc1ccnc(CCl)n1 71.9, C-Cl in Clc1ccccc1 96.9; ΔH 151.0 - 168.8 = -17.8 kcal/mol